Computed conformers (isolated molecules, atoms numbered as in the SMILES, hydrogens last, machine-learned potential, ±0.4 kJ/mol)

CC(=O)[C@@H]1Cc2nnccc21:

conformer  shape             relative energy (kJ/mol)
1          C1-C2-C4-C5 176°  0.00
2          C1-C2-C4-C5 -72°  1.08
3          C1-C2-C4-C5 114°  5.47

CC(=O)[C@@H]1N(C(C)(C)CC(=O)O)C[C@@H](/C=N\O)C[C@@]1(C)P(C)C:

conformer  shape                                                                                                                                                                                             relative energy (kJ/mol)
1          C1-C2-C4-N5 -123°; C4-N5-C6-C7 36°; N5-C6-C9-C10 -179°; C6-C9-C10-O11 -5°; C9-C10-O12-H36 179°; C2 on C4 axial; C6 on N5 equatorial; C15 on C14 axial; C20 on C19 equatorial; P21 on C19 axial    0.00
2          C1-C2-C4-N5 -123°; C4-N5-C6-C7 -81°; N5-C6-C9-C10 -166°; C6-C9-C10-O11 -66°; C9-C10-O12-H36 179°; C2 on C4 axial; C6 on N5 equatorial; C15 on C14 axial; C20 on C19 equatorial; P21 on C19 axial  1.10
3          C1-C2-C4-N5 -137°; C4-N5-C6-C7 128°; N5-C6-C9-C10 48°; C6-C9-C10-O11 65°; C9-C10-O12-H36 168°                                                                                                     14.58
4          C1-C2-C4-N5 -135°; C4-N5-C6-C7 41°; N5-C6-C9-C10 -55°; C6-C9-C10-O11 -69°; C9-C10-O12-H36 -178°                                                                                                   14.91
5          C1-C2-C4-N5 47°; C4-N5-C6-C7 69°; N5-C6-C9-C10 163°; C6-C9-C10-O11 73°; C9-C10-O12-H36 179°                                                                                                       25.53

CC(=O)[C@@H]1N[C@@H](COc2cnc(/C=N\O)[nH]2)O[C@@H]2CCCC[C@@H]21:

conformer  shape                                                                                                                                                                                                                                               relative energy (kJ/mol)
1          C1-C2-C4-N5 -164°; N5-C6-C7-O8 -77°; C6-C7-O8-C9 94°; C7-O8-C9-C10 1°; N11-C12-C13-N14 -180°; hydrogen bond N16-H···O15 2.10 Å                                                                                                                      0.00
2          C1-C2-C4-N5 -170°; N5-C6-C7-O8 -68°; C6-C7-O8-C9 100°; C7-O8-C9-C10 111°; N11-C12-C13-N14 -2°; hydrogen bond O15-H···N11 1.78 Å; hydrogen bond N16-H···N5 2.00 Å                                                                                    0.34
3          C1-C2-C4-N5 3°; N5-C6-C7-O8 47°; C6-C7-O8-C9 -92°; C7-O8-C9-C10 -5°; N11-C12-C13-N14 -180°; C2 on C4 equatorial; C7 on C6 axial; C19 on C18 equatorial; C22 on C23 axial; O17 on C18 axial; C4 on C23 equatorial; hydrogen bond N16-H···O15 2.08 Å  1.49
4          C1-C2-C4-N5 -166°; N5-C6-C7-O8 -172°; C6-C7-O8-C9 76°; C7-O8-C9-C10 1°; N11-C12-C13-N14 -180°; hydrogen bond N16-H···O15 2.10 Å                                                                                                                     2.23
5          C1-C2-C4-N5 22°; N5-C6-C7-O8 -65°; C6-C7-O8-C9 179°; C7-O8-C9-C10 0°; N11-C12-C13-N14 180°; hydrogen bond N16-H···O15 2.09 Å                                                                                                                        5.77

CC(=O)[C@@H]1N[C@@H](COc2cnc(/C=N\O)[nH]2)O[C@@H]2CCCC[C@H]21:

conformer  shape                                                                                                                                                                                                                                                             relative energy (kJ/mol)
1          C1-C2-C4-N5 -44°; N5-C6-C7-O8 -176°; C6-C7-O8-C9 -106°; C7-O8-C9-C10 -126°; N11-C12-C13-N14 178°; hydrogen bond N16-H···O17 2.02 Å                                                                                                                                0.00
2          C1-C2-C4-N5 175°; N5-C6-C7-O8 -67°; C6-C7-O8-C9 -74°; C7-O8-C9-C10 -31°; N11-C12-C13-N14 -180°; hydrogen bond N16-H···O15 2.11 Å                                                                                                                                  5.54
3          C1-C2-C4-N5 -31°; N5-C6-C7-O8 -59°; C6-C7-O8-C9 -78°; C7-O8-C9-C10 -1°; N11-C12-C13-N14 180°; hydrogen bond N16-H···O15 2.09 Å                                                                                                                                    10.28
4          C1-C2-C4-N5 178°; N5-C6-C7-O8 -172°; C6-C7-O8-C9 78°; C7-O8-C9-C10 -1°; N11-C12-C13-N14 -180°; hydrogen bond N16-H···O15 2.10 Å                                                                                                                                   11.05
5          C1-C2-C4-N5 57°; N5-C6-C7-O8 -59°; C6-C7-O8-C9 -180°; C7-O8-C9-C10 -178°; N11-C12-C13-N14 180°; C2 on C4 equatorial; C7 on C6 axial; C19 on C18 equatorial; C22 on C23 equatorial; O17 on C18 equatorial; C4 on C23 equatorial; hydrogen bond N16-H···O15 2.05 Å  16.45